Dissociation curves (computed, gas phase, molecules kept rigid in the shapes that they have in contact, zero with the same shapes far apart, ±0.004 eV)

CSCCC=O and O=c1cccc[nH]1, O···H

distance (Å): energy (eV)
- 1.49: -0.266
- 1.69: -0.491
- 1.89: -0.540
- 2.09: -0.514
- 2.29: -0.460
- 2.59: -0.372
- 2.89: -0.295
- 3.39: -0.199
- 3.89: -0.136
- 4.89: -0.068
- 5.89: -0.037
- 7.89: -0.015

C[N+](C)(C)C and C1=CCC=C1, C···C

- 3.30: -0.251
- 3.50: -0.357
- 3.70: -0.382
- 3.90: -0.368
- 4.10: -0.336
- 4.40: -0.280
- 4.70: -0.229
- 5.20: -0.165
- 5.70: -0.121
- 6.70: -0.070
- 7.70: -0.044
- 9.70: -0.023

NC(N)=[NH2+] and NC=O, H···O

- 1.48: -0.868
- 1.68: -1.104
- 1.88: -1.159
- 2.08: -1.127
- 2.28: -1.056
- 2.58: -0.927
- 2.88: -0.799
- 3.38: -0.620
- 3.88: -0.488
- 4.88: -0.322
- 5.88: -0.228
- 7.88: -0.131